**Computed electron affinities of radicals (gas phase, 298.15 K, from a machine-learned potential, ±2 kJ/mol)**

{"radical": "N#C[C]1CCCC(N)C1", "anion": "N#C[C-]1CCCC(N)C1", "electron_affinity_kj_per_mol": 136.5}
{"radical": "N#CC1CCCC([NH])C1", "anion": "N#CC1CCCC([NH-])C1", "electron_affinity_kj_per_mol": 136.3}
{"radical": "O=C[CH]OC(=O)c1cccc(S)c1", "anion": "O=C[CH-]OC(=O)c1cccc(S)c1", "electron_affinity_kj_per_mol": 214.0}
{"radical": "O=CCOC(=O)c1cccc([S])c1", "anion": "O=CCOC(=O)c1cccc([S-])c1", "electron_affinity_kj_per_mol": 268.8}